Bond strengths (calculated, gas phase, 298.15 K, ±2 kJ/mol):

N#Cc1cc(CO)ccn1

bond	radicals formed	bond dissociation enthalpy (kJ/mol)
C-C	[C]#N + OCc1c[c]ncc1	528.2
C-C	N#Cc1c[c]ccn1 + [CH2]O	417.5
C-O	[CH2]c1ccnc(C#N)c1 + hydroxyl radical ([OH])	343.1
C-H	N#Cc1[c]c(CO)ccn1 + hydrogen atom ([H])	478.2
C-H	N#Cc1cc([CH]O)ccn1 + hydrogen atom ([H])	343.5
O-H	N#Cc1cc(C[O])ccn1 + hydrogen atom ([H])	441.3
C-H	N#Cc1cc(CO)[c]cn1 + hydrogen atom ([H])	476.0
C-H	N#Cc1cc(CO)c[c]n1 + hydrogen atom ([H])	452.8

O=C(NC1CNC2CCC2C1)C1CCCCCCC1

bond	radicals formed	bond dissociation enthalpy (kJ/mol)
C-N	O=[C]C1CCCCCCC1 + [NH]C1CNC2CCC2C1	404.2
C-N	[NH]C(=O)C1CCCCCCC1 + [CH]1CNC2CCC2C1	414.8
C-C	O=[C]NC1CNC2CCC2C1 + [CH]1CCCCCCC1	344.9
N-H	O=C([N]C1CNC2CCC2C1)C1CCCCCCC1 + hydrogen atom ([H])	445.5
C-H	O=C(N[C]1CNC2CCC2C1)C1CCCCCCC1 + hydrogen atom ([H])	401.3
C-H	O=C(NC1[CH]NC2CCC2C1)C1CCCCCCC1 + hydrogen atom ([H])	390.8
N-H	O=C(NC1C[N]C2CCC2C1)C1CCCCCCC1 + hydrogen atom ([H])	399.5
C-H	O=C(NC1CN[C]2CCC2C1)C1CCCCCCC1 + hydrogen atom ([H])	398.8
C-H	O=C(NC1CNC2[CH]CC2C1)C1CCCCCCC1 + hydrogen atom ([H])	427.9
C-H	O=C(NC1CNC2C[CH]C2C1)C1CCCCCCC1 + hydrogen atom ([H])	421.3
C-H	O=C(NC1CNC2CC[C]2C1)C1CCCCCCC1 + hydrogen atom ([H])	410.4
C-H	O=C(NC1[CH]C2CCC2NC1)C1CCCCCCC1 + hydrogen atom ([H])	408.7
C-H	O=C(NC1CNC2CCC2C1)[C]1CCCCCCC1 + hydrogen atom ([H])	362.3
C-H	O=C(NC1CNC2CCC2C1)C1[CH]CCCCCC1 + hydrogen atom ([H])	386.6
C-H	O=C(NC1CNC2CCC2C1)C1C[CH]CCCCC1 + hydrogen atom ([H])	400.7
C-H	O=C(NC1CNC2CCC2C1)C1CC[CH]CCCC1 + hydrogen atom ([H])	398.4
C-H	O=C(NC1CNC2CCC2C1)C1CCC[CH]CCC1 + hydrogen atom ([H])	399.1